# Calculated conformers of COCCc1ccccc1 (isolated molecules, atoms numbered as in the SMILES, hydrogens last, from a machine-learned potential, ±0.4 kJ/mol)

conformer  shape                                                 energy above the lowest (kJ/mol)
1          C1-O2-C3-C4 180°; O2-C3-C4-C5 -180°; C3-C4-C5-C6 89°  0.0
2          C1-O2-C3-C4 -177°; O2-C3-C4-C5 68°; C3-C4-C5-C6 98°   1.2
3          C1-O2-C3-C4 -77°; O2-C3-C4-C5 -177°; C3-C4-C5-C6 88°  4.8
4          C1-O2-C3-C4 107°; O2-C3-C4-C5 -63°; C3-C4-C5-C6 90°   6.3
5          C1-O2-C3-C4 -74°; O2-C3-C4-C5 -64°; C3-C4-C5-C6 81°   7.3